# Vibrations (computed, gas phase, harmonic)

## OB(OC(F)(F)F)c1ccccc1, C7H6BF3O2

Vibrational wavenumbers, cm⁻¹: 18, 44, 84, 91, 147, 184, 274, 342, 399, 414, 428, 444, 535, 546, 618, 625, 628, 663, 696, 706, 776, 777, 864, 875, 942, 995, 1014, 1015, 1018, 1049, 1103, 1124, 1177, 1211, 1238, 1250, 1300, 1315, 1359, 1362, 1423, 1477, 1538, 1624, 1653, 3150, 3185, 3195, 3204, 3211, 3892
Zero-point energy: 342.1 kJ/mol
Entropy at 298.15 K (vibrations below 60 cm^-1 counted as 60): 442.7 J/(mol K)
Rotational constants (GHz): 2.017, 0.398, 0.353

## C1=C[C@H](Oc2ccccc2)CCC1, C12H14O

Vibrational wavenumbers, cm⁻¹: 40, 71, 88, 161, 222, 275, 282, 315, 345, 421, 462, 518, 521, 549, 605, 621, 685, 705, 739, 764, 826, 834, 839, 887, 900, 927, 951, 978, 988, 995, 998, 1014, 1046, 1078, 1085, 1092, 1108, 1128, 1166, 1170, 1195, 1231, 1253, 1276, 1282, 1330, 1347, 1352, 1361, 1383, 1387, 1404, 1433, 1483, 1491, 1499, 1505, 1532, 1634, 1652, 1699, 3005, 3018, 3031, 3046, 3066, 3091, 3103, 3157, 3181, 3182, 3189, 3204, 3211, 3219
Zero-point energy: 609.1 kJ/mol
Entropy at 298.15 K (vibrations below 60 cm^-1 counted as 60): 430.3 J/(mol K)
Rotational constants (GHz): 2.424, 0.394, 0.367

## ClCCCCCCc1ccccc1, C12H17Cl

Vibrational wavenumbers, cm⁻¹: 23, 31, 44, 65, 86, 127, 142, 178, 204, 224, 321, 356, 411, 414, 456, 506, 577, 629, 711, 737, 750, 763, 769, 786, 840, 859, 878, 927, 957, 987, 1000, 1004, 1019, 1048, 1051, 1064, 1078, 1090, 1109, 1114, 1139, 1173, 1198, 1208, 1234, 1249, 1266, 1302, 1314, 1331, 1334, 1340, 1353, 1362, 1376, 1398, 1415, 1487, 1488, 1492, 1496, 1497, 1504, 1516, 1533, 1632, 1654, 3011, 3015, 3024, 3034, 3044, 3046, 3057, 3076, 3083, 3084, 3093, 3144, 3166, 3170, 3186, 3194, 3207
Zero-point energy: 689.4 kJ/mol
Entropy at 298.15 K (vibrations below 60 cm^-1 counted as 60): 496.5 J/(mol K)
Rotational constants (GHz): 1.314, 0.210, 0.195

## NCCC(=O)c1cccc(-c2ccccc2)c1, C15H15NO

Vibrational wavenumbers, cm⁻¹: 27, 46, 63, 71, 97, 146, 163, 178, 238, 263, 283, 316, 336, 393, 412, 419, 439, 481, 511, 543, 620, 623, 633, 662, 707, 711, 729, 769, 805, 810, 860, 877, 905, 928, 935, 944, 955, 990, 1000, 1006, 1012, 1018, 1025, 1052, 1066, 1075, 1102, 1116, 1128, 1173, 1174, 1191, 1203, 1232, 1239, 1293, 1317, 1324, 1343, 1355, 1360, 1395, 1432, 1450, 1454, 1487, 1508, 1514, 1540, 1621, 1634, 1647, 1654, 1658, 1738, 3010, 3034, 3082, 3087, 3178, 3181, 3183, 3191, 3197, 3198, 3201, 3209, 3211, 3509, 3593
Zero-point energy: 696.7 kJ/mol
Entropy at 298.15 K (vibrations below 60 cm^-1 counted as 60): 512.7 J/(mol K)
Rotational constants (GHz): 1.110, 0.207, 0.182

## CC(C)(C)c1nc(S(N)(=O)=O)nc2ncccc12, C11H14N4O2S

Vibrational wavenumbers, cm⁻¹: 22, 44, 78, 100, 110, 164, 170, 180, 209, 215, 245, 258, 269, 305, 309, 326, 350, 351, 392, 395, 449, 468, 498, 530, 546, 556, 570, 607, 618, 691, 702, 733, 744, 808, 818, 857, 890, 898, 935, 952, 955, 968, 990, 1003, 1011, 1050, 1053, 1080, 1107, 1160, 1169, 1209, 1242, 1243, 1243, 1283, 1329, 1372, 1374, 1392, 1406, 1409, 1428, 1437, 1483, 1486, 1488, 1495, 1508, 1509, 1522, 1528, 1590, 1604, 1605, 1646, 3042, 3043, 3047, 3113, 3114, 3126, 3139, 3141, 3142, 3170, 3210, 3252, 3534, 3641
Zero-point energy: 660.6 kJ/mol
Entropy at 298.15 K (vibrations below 60 cm^-1 counted as 60): 540.3 J/(mol K)
Rotational constants (GHz): 0.541, 0.321, 0.220

## CCNC(=O)OCF, C4H8FNO2

Vibrational wavenumbers, cm⁻¹: 54, 60, 82, 118, 202, 279, 359, 383, 448, 488, 598, 684, 785, 794, 915, 947, 1070, 1087, 1120, 1173, 1195, 1199, 1262, 1324, 1344, 1399, 1422, 1458, 1490, 1501, 1513, 1517, 1564, 1817, 3044, 3074, 3108, 3115, 3128, 3141, 3184, 3661
Zero-point energy: 341.6 kJ/mol
Entropy at 298.15 K (vibrations below 60 cm^-1 counted as 60): 393.7 J/(mol K)
Rotational constants (GHz): 4.645, 1.021, 0.988